# Enthalpies of isomers of C10H15N3 (computed, isolated molecules, 298.15 K, machine-learned potential, ±1 kJ/mol)

isomer	ΔH relative to the lowest isomer listed (kJ/mol)
c1[nH]nc2c1CCN[C@H]1CCC[C@H]21	0
c1[nH]nc2c1CCN[C@H]1CCC[C@@H]21	3